# Fish of single atoms of Si, Si15, calculated

Start (Å):
Si (6.58, 0.02, -0.01); Si (4.74, 1.13, 0.08); Si (2.45, 2.07, -0.01); Si (0.34, 3.12, 0.10); Si (-1.51, 2.04, -0.04); Si (-3.22, 0.49, 0.06); Si (-5.06, -1.08, -0.00); Si (-6.68, -2.36, 0.02); Si (-6.69, 0.05, 0.06); Si (-6.74, 2.39, 0.06); Si (-5.03, 1.07, 0.01); Si (-1.36, -2.11, -0.06); Si (0.44, -3.20, -0.07); Si (2.37, -2.15, -0.01); Si (4.67, -0.92, -0.04)

Relaxed: Si15
Energy released: 385 kcal/mol, ±2%

* * *

# House of single atoms of N, N16

Start (Å):
N (-3.34, 0.14, -0.07); N (-1.70, -0.07, 0.02); N (-0.12, 0.05, 0.04); N (1.42, 0.04, 0.02); N (2.75, 0.05, -0.05); N (3.20, 1.05, -0.00); N (3.25, 2.51, 0.09); N (3.35, 4.23, -0.06); N (2.45, 5.25, -0.07); N (1.20, 6.53, -0.13); N (0.03, 7.44, 0.01); N (-0.98, 6.60, -0.06); N (-2.12, 5.56, -0.04); N (-3.09, 4.62, 0.04); N (-3.28, 3.08, -0.01); N (-3.17, 1.53, -0.12)

Relaxed: N6, 2 N3 and 2 N2 (nitrogen)
Energy released: 773 kcal/mol, ±2%

Heated to 2200 K, 1.5 ps at each temperature: N4 and 6 N2